Calculated proton affinities (isolated molecules, 298.15 K, ±2 kJ/mol)

COC(C)(C)CCN:

ion formed	atom	proton affinity (kJ/mol)
COC(C)(C)CC[NH3+]	N	975.5

C#CCOc1cccc(N(C)C)c1:

ion formed	atom	proton affinity (kJ/mol)
C#CCOc1cccc([NH+](C)C)c1	N	951.3
C#CC[OH+]c1cccc(N(C)C)c1	O	816.3

CSC1COC(S)C1:

ion formed	atom	proton affinity (kJ/mol)
C[SH+]C1COC(S)C1	S	836.7
CSC1COC([SH2+])C1	S	836.2
CSC1C[OH+]C(S)C1	O	823.5

COc1ccc(C(O)(CC#N)OC)cc1:

ion formed	atom	proton affinity (kJ/mol)
COc1ccc(C(O)(CC#[NH+])OC)cc1	N	829.7
COC(O)(CC#N)c1ccc([OH+]C)cc1	O	777.7